Enthalpies of isomers of C10H13NO2S, calculated (gas phase, 298.15 K, ±1 kJ/mol)

isomer: relative enthalpy (kJ/mol)
- COc1ccc(C/C(=N\O)SC)cc1: 0
- COc1ccc(C/C(=N/O)SC)cc1: 8